## Bonds broken and formed, calculated (isolated molecules, 298.15 K, bond dissociation enthalpies in kJ/mol, ±2 kJ/mol)

NC(=O)N1CCCC1 + chlorine, ClCl → hydrogen chloride, Cl + NC(=O)N1CCCC1Cl: ΔH -148.3 kJ/mol
  broken: H-C in NC(=O)N1CCCC1 380.4, Cl-Cl in chlorine, ClCl 242.0
  formed: H-Cl in hydrogen chloride, Cl 431.1, C-Cl in NC(=O)N1CCCC1Cl 339.6